Calculated electron affinities of radicals (gas phase, 298.15 K, machine-learned potential, ±2 kJ/mol)

radical,anion,electron affinity (kJ/mol)
CSC1=C[N]C([N+](=O)[O-])=N1,CSc1c[n-]c([N+](=O)[O-])n1,327